Vibrations (computed, gas phase, harmonic):

C(=N/c1ccnc2ccccc12)/C1C[C@@H]2CCC[C@H]2C1, C18H20N2

Frequencies (harmonic, cm-1): 21, 25, 29, 65, 96, 101, 133, 170, 206, 246, 276, 303, 334, 369, 403, 438, 453, 474, 491, 514, 516, 559, 592, 605, 620, 628, 668, 707, 722, 765, 782, 803, 825, 831, 851, 864, 878, 880, 890, 903, 934, 958, 966, 975, 976, 983, 1000, 1002, 1020, 1031, 1045, 1054, 1077, 1098, 1110, 1142, 1146, 1150, 1155, 1173, 1195, 1223, 1233, 1253, 1258, 1265, 1276, 1282, 1283, 1296, 1312, 1316, 1321, 1322, 1328, 1341, 1369, 1398, 1402, 1408, 1412, 1433, 1456, 1492, 1495, 1496, 1502, 1503, 1520, 1545, 1611, 1628, 1662, 1713, 2974, 2990, 3022, 3042, 3043, 3045, 3065, 3075, 3084, 3093, 3096, 3104, 3110, 3118, 3160, 3183, 3194, 3203, 3205, 3211
Zero-point energy: 9.336 eV
Entropy at 298.15 K (vibrations below 60 cm^-1 counted as 60): 537.0 J/(mol K)
Rotational constants (GHz): 0.678, 0.188, 0.166

C(=N/c1ccnc2ccccc12)/[C@@H]1C[C@H]2CCC[C@H]2C1, C18H20N2

Frequencies (harmonic, cm-1): 18, 23, 34, 83, 94, 113, 143, 170, 236, 261, 281, 319, 355, 392, 420, 431, 473, 473, 489, 514, 553, 559, 567, 610, 620, 644, 692, 702, 730, 782, 788, 805, 824, 830, 861, 862, 873, 888, 911, 912, 932, 938, 947, 976, 983, 991, 1002, 1009, 1020, 1031, 1045, 1053, 1059, 1084, 1096, 1118, 1127, 1154, 1162, 1173, 1204, 1215, 1219, 1233, 1261, 1265, 1270, 1282, 1289, 1311, 1315, 1316, 1322, 1336, 1338, 1351, 1355, 1372, 1376, 1402, 1411, 1432, 1456, 1488, 1494, 1495, 1496, 1503, 1513, 1545, 1612, 1628, 1661, 1714, 3023, 3025, 3025, 3028, 3039, 3060, 3061, 3075, 3084, 3088, 3093, 3097, 3100, 3106, 3159, 3183, 3194, 3202, 3204, 3212
Zero-point energy: 9.347 eV
Entropy at 298.15 K (vibrations below 60 cm^-1 counted as 60): 529.1 J/(mol K)
Rotational constants (GHz): 0.536, 0.236, 0.222

CS(=O)(=O)[C@@H]1C[C@@](F)(C#Cc2ccccc2)CC[C@H]2C[C@@H](F)[C@H]21, C18H20F2O2S

Frequencies (harmonic, cm-1): 17, 18, 21, 44, 59, 87, 94, 121, 141, 148, 180, 197, 215, 235, 242, 266, 278, 282, 310, 326, 345, 357, 395, 406, 414, 450, 483, 503, 513, 522, 532, 540, 560, 583, 626, 633, 677, 704, 743, 763, 769, 793, 816, 834, 851, 862, 863, 922, 940, 942, 959, 964, 969, 982, 993, 1010, 1015, 1016, 1035, 1048, 1063, 1067, 1080, 1100, 1103, 1127, 1164, 1173, 1175, 1184, 1195, 1199, 1215, 1235, 1240, 1255, 1270, 1281, 1292, 1301, 1308, 1310, 1340, 1353, 1356, 1356, 1363, 1376, 1382, 1393, 1401, 1410, 1459, 1460, 1470, 1478, 1484, 1497, 1498, 1531, 1620, 1649, 2294, 3037, 3042, 3056, 3061, 3064, 3066, 3074, 3084, 3087, 3100, 3116, 3134, 3144, 3166, 3177, 3181, 3188, 3197, 3205, 3212
Zero-point energy: 9.454 eV
Entropy at 298.15 K (vibrations below 60 cm^-1 counted as 60): 629.5 J/(mol K)
Rotational constants (GHz): 0.310, 0.167, 0.159

CS(=O)(=O)[C@@H]1C[C@](F)(C#Cc2ccccc2)CC[C@@H]2C[C@@H](F)[C@@H]21, C18H20F2O2S

Frequencies (harmonic, cm-1): 8, 24, 26, 52, 64, 97, 104, 109, 151, 164, 174, 188, 206, 221, 234, 253, 303, 307, 324, 336, 366, 385, 401, 406, 425, 445, 454, 470, 489, 521, 534, 551, 573, 575, 592, 631, 692, 702, 707, 743, 770, 772, 807, 829, 859, 865, 888, 902, 937, 938, 959, 973, 980, 990, 991, 1008, 1009, 1016, 1033, 1048, 1053, 1086, 1095, 1098, 1105, 1140, 1153, 1170, 1175, 1176, 1182, 1198, 1212, 1241, 1250, 1254, 1280, 1288, 1291, 1303, 1309, 1324, 1340, 1353, 1357, 1366, 1370, 1377, 1392, 1405, 1411, 1424, 1465, 1470, 1478, 1483, 1487, 1495, 1496, 1530, 1621, 1649, 2297, 3039, 3042, 3052, 3061, 3063, 3074, 3078, 3088, 3091, 3095, 3100, 3116, 3139, 3165, 3179, 3186, 3193, 3200, 3207, 3214
Zero-point energy: 9.461 eV
Entropy at 298.15 K (vibrations below 60 cm^-1 counted as 60): 629.5 J/(mol K)
Rotational constants (GHz): 0.390, 0.115, 0.104

N#CC/C(O)=C\c1ccc(N)cc1, C10H10N2O

Frequencies (harmonic, cm-1): 43, 49, 77, 125, 144, 200, 285, 307, 331, 360, 371, 394, 414, 418, 431, 476, 523, 581, 626, 628, 656, 731, 816, 822, 835, 849, 867, 902, 942, 958, 967, 982, 1033, 1091, 1147, 1183, 1202, 1225, 1230, 1300, 1310, 1325, 1335, 1359, 1441, 1460, 1469, 1560, 1624, 1657, 1674, 1726, 2298, 3070, 3130, 3131, 3169, 3173, 3185, 3190, 3568, 3672, 3826
Zero-point energy: 4.951 eV
Entropy at 298.15 K (vibrations below 60 cm^-1 counted as 60): 455.9 J/(mol K)
Rotational constants (GHz): 1.592, 0.438, 0.357